**Electron affinities of radicals (calculated, gas phase, 298.15 K, ±0.5 kcal/mol)**

| radical | anion | electron affinity (kcal/mol) |
| --- | --- | --- |
| CC(C)([N]O)N1CCC1 | CC(C)([N-]O)N1CCC1 | 13.5 |
| CC(C)(N[O])N1CCC1 | CC(C)(N[O-])N1CCC1 | 14.2 |
| CC(C)C1(C)CCC[N]1 | CC(C)C1(C)CCC[N-]1 | 17.7 |
| CC(C)C([NH])(O)C1CC1 | CC(C)C([NH-])(O)C1CC1 | 36.4 |
| CC(C)C(N)([O])C1CC1 | CC(C)C(N)([O-])C1CC1 | 52.2 |